# Enthalpies of homolysis of NC1CCCC(O)O1 (computed, gas phase, 298.15 K, machine-learned potential, ±1.9 kJ/mol)

{"bond": "C-N", "radicals_formed": "[NH2] (amino radical) + OC1CCC[CH]O1", "enthalpy_of_homolysis_kj_per_mol": 379}
{"bond": "C-O", "radicals_formed": "NC1CCC[CH]O1 + [OH] (hydroxyl radical)", "enthalpy_of_homolysis_kj_per_mol": 415}
{"bond": "N-H", "radicals_formed": "[NH]C1CCCC(O)O1 + [H] (hydrogen atom)", "enthalpy_of_homolysis_kj_per_mol": 429}
{"bond": "C-H", "radicals_formed": "N[C]1CCCC(O)O1 + [H] (hydrogen atom)", "enthalpy_of_homolysis_kj_per_mol": 397}
{"bond": "C-H", "radicals_formed": "NC1[CH]CCC(O)O1 + [H] (hydrogen atom)", "enthalpy_of_homolysis_kj_per_mol": 421}
{"bond": "C-H", "radicals_formed": "NC1C[CH]CC(O)O1 + [H] (hydrogen atom)", "enthalpy_of_homolysis_kj_per_mol": 417}
{"bond": "C-H", "radicals_formed": "NC1CC[CH]C(O)O1 + [H] (hydrogen atom)", "enthalpy_of_homolysis_kj_per_mol": 423}
{"bond": "C-H", "radicals_formed": "NC1CCC[C](O)O1 + [H] (hydrogen atom)", "enthalpy_of_homolysis_kj_per_mol": 393}
{"bond": "O-H", "radicals_formed": "NC1CCCC([O])O1 + [H] (hydrogen atom)", "enthalpy_of_homolysis_kj_per_mol": 443}